## Vibrations, calculated (gas phase, harmonic)

### CN(c1ccc(OCC(C)(C)C)c(NO)c1)c1nncc(O)n1, C15H21N5O3

Vibrational wavenumbers, cm⁻¹: 9, 18, 28, 34, 56, 77, 93, 102, 123, 130, 151, 169, 184, 191, 220, 225, 230, 263, 265, 279, 291, 331, 338, 348, 355, 374, 404, 420, 428, 434, 461, 463, 481, 529, 561, 571, 587, 599, 628, 664, 707, 722, 741, 773, 792, 805, 817, 837, 868, 871, 898, 930, 949, 952, 958, 963, 969, 973, 1010, 1032, 1046, 1050, 1088, 1089, 1121, 1130, 1148, 1150, 1156, 1216, 1233, 1240, 1260, 1262, 1273, 1291, 1311, 1329, 1330, 1356, 1389, 1395, 1402, 1404, 1410, 1435, 1438, 1456, 1465, 1486, 1490, 1492, 1494, 1496, 1503, 1513, 1515, 1521, 1528, 1551, 1555, 1593, 1635, 1644, 1666, 2996, 3025, 3029, 3033, 3043, 3046, 3099, 3103, 3104, 3110, 3119, 3122, 3124, 3163, 3194, 3222, 3224, 3226, 3523, 3762, 3825
Zero-point energy: 9.815 eV
Entropy at 298.15 K (vibrations below 60 cm^-1 counted as 60): 663.9 J/(mol K)
Rotational constants (GHz): 0.566, 0.109, 0.103

### CN(c1ccc(S(=O)(=O)Nc2nnon2)cc1)c1ccccn1, C13H12N6O3S

Vibrational wavenumbers, cm⁻¹: 14, 24, 36, 48, 60, 84, 92, 113, 133, 154, 197, 217, 229, 243, 294, 316, 330, 346, 369, 372, 415, 423, 428, 436, 450, 489, 526, 563, 592, 603, 631, 639, 640, 687, 738, 754, 757, 768, 782, 794, 809, 839, 852, 874, 895, 904, 933, 977, 984, 992, 1004, 1010, 1026, 1052, 1068, 1099, 1104, 1121, 1126, 1142, 1153, 1169, 1173, 1202, 1220, 1253, 1286, 1306, 1313, 1337, 1360, 1394, 1395, 1442, 1447, 1455, 1476, 1504, 1514, 1516, 1528, 1543, 1607, 1620, 1633, 1642, 1651, 3020, 3108, 3177, 3182, 3193, 3200, 3213, 3215, 3216, 3220, 3227, 3616
Zero-point energy: 6.963 eV
Entropy at 298.15 K (vibrations below 60 cm^-1 counted as 60): 605.7 J/(mol K)
Rotational constants (GHz): 0.521, 0.114, 0.102